Enthalpies of isomers, calculated (isolated molecules, 298.15 K, machine-learned potential, ±0.011 eV)

C10H19NO2:

| isomer | enthalpy above the lowest of these (eV) |
| --- | --- |
| CN[C@@H]1CC[C@@H]2[C@@H](O)CCC[C@H]2O1 | 0.147 |
| CN[C@@H]1CC[C@@H]2[C@H](CCC[C@@H]2O)O1 | 0.177 |
| CN[C@@H]1CC[C@@H]2[C@H](O)CCC[C@@H]2O1 | 0.121 |
| CN[C@@H]1CC[C@@H]2[C@H](O)CCC[C@H]2O1 | 0.000 |

C14H20ClNOSi:

| isomer | enthalpy above the lowest of these (eV) |
| --- | --- |
| C[Si](C)(C)c1cncc2c1C[C@@H](Cl)[C@@H]1CCO[C@H]21 | 0.000 |
| C[Si](C)(C)c1cncc2c1C[C@@H](Cl)[C@H]1CCO[C@H]21 | 0.241 |
| C[Si](C)(C)c1cncc2c1C[C@@H](Cl)[C@H]1CCO[C@@H]21 | 0.080 |
| C[Si](C)(C)c1cncc2c1C[C@@H](Cl)[C@@H]1CCO[C@@H]21 | 0.207 |